## Bond dissociation enthalpy by substituent, calculated (gas phase, 298.15 K, from a machine-learned potential, ±3 kJ/mol)

substituent	molecule	product	bond dissociation enthalpy (kJ/mol)
methoxy	COCNC(=O)c1cccc(S)c1	COCNC(=O)c1cc[c]c(S)c1 + [H]	474
hydroxymethyl	O=C(NCCO)c1cccc(S)c1	O=C(NCCO)c1cc[c]c(S)c1 + [H]	475
ethyl	CCCNC(=O)c1cccc(S)c1	CCCNC(=O)c1cc[c]c(S)c1 + [H]	475
vinyl	C=CCNC(=O)c1cccc(S)c1	C=CCNC(=O)c1cc[c]c(S)c1 + [H]	475
acetamido	CC(=O)NCNC(=O)c1cccc(S)c1	CC(=O)NCNC(=O)c1cc[c]c(S)c1 + [H]	475